Computed bond strengths (isolated molecules, 298.15 K, ±0.02 eV):

C=C(C(=O)O)C1CO1:

bond	radicals formed	bond dissociation enthalpy (eV)
C-C	C=[C]C1CO1 + O=[C]O	4.454
C-O	C=C([C]=O)C1CO1 + hydroxyl radical ([OH])	4.720
C-C	C=[C]C(=O)O + [CH]1CO1	4.736
C-H	[CH]=C(C(=O)O)C1CO1 + hydrogen atom ([H])	4.935
O-H	C=C(C([O])=O)C1CO1 + hydrogen atom ([H])	4.778
C-H	C=C([C]1CO1)C(=O)O + hydrogen atom ([H])	4.051
C-H	C=C(C(=O)O)C1[CH]O1 + hydrogen atom ([H])	4.541

NCc1cncc(S)c1:

bond	radicals formed	bond dissociation enthalpy (eV)
C-N	amino radical ([NH2]) + [CH2]c1cncc(S)c1	3.195
C-C	[CH2]N + Sc1c[c]cnc1	4.171
C-S	NCc1c[c]cnc1 + sulfanyl radical ([SH])	3.805
N-H	[NH]Cc1cncc(S)c1 + hydrogen atom ([H])	4.346
C-H	N[CH]c1cncc(S)c1 + hydrogen atom ([H])	3.461
C-H	NCc1[c]ncc(S)c1 + hydrogen atom ([H])	4.663
C-H	NCc1cn[c]c(S)c1 + hydrogen atom ([H])	4.646
S-H	NCc1cncc([S])c1 + hydrogen atom ([H])	3.508
C-H	NCc1[c]c(S)cnc1 + hydrogen atom ([H])	4.888